## Conformers, computed (gas phase, atoms numbered as in the SMILES, hydrogens last, from a machine-learned potential, ±0.004 eV)

### C=CC/C=C(/C)[N+](=O)[O-]

conformer: shape | energy above the lowest (eV)
1: C1-C2-C3-C4 -116°; C2-C3-C4-C5 -97°; C4-C5-N7-O8 34° | 0.000
2: C1-C2-C3-C4 -116°; C2-C3-C4-C5 -134°; C4-C5-N7-O8 -41° | 0.032
3: C1-C2-C3-C4 -14°; C2-C3-C4-C5 132°; C4-C5-N7-O8 38° | 0.038
4: C1-C2-C3-C4 116°; C2-C3-C4-C5 -108°; C4-C5-N7-O8 -146° | 0.042

### C#CN([C@H]1C[C@H]1OC)S(=O)(=O)c1ncnc(C(F)F)n1

1: C2-N3-C4-C5 2°; C5-C6-O7-C8 -78°; C2-N3-S9-O10 163°; N3-S9-C12-N13 -104°; N15-C16-C17-F18 -50° | 0.000
2: C2-N3-C4-C5 4°; C5-C6-O7-C8 -76°; C2-N3-S9-O10 165°; N3-S9-C12-N13 -108°; N15-C16-C17-F18 99° | 0.032
3: C2-N3-C4-C5 39°; C5-C6-O7-C8 168°; C2-N3-S9-O10 178°; N3-S9-C12-N13 32°; N15-C16-C17-F18 -61° | 0.102
4: C2-N3-C4-C5 -146°; C5-C6-O7-C8 169°; C2-N3-S9-O10 48°; N3-S9-C12-N13 -34°; N15-C16-C17-F18 -57° | 0.125
5: C2-N3-C4-C5 50°; C5-C6-O7-C8 -82°; C2-N3-S9-O10 177°; N3-S9-C12-N13 34°; N15-C16-C17-F18 -62° | 0.136

### C#CN([C@H]1C[C@@H]1OC)S(=O)(=O)c1ncnc(C(F)F)n1

1: C2-N3-C4-C5 -135°; C5-C6-O7-C8 -153°; C2-N3-S9-O10 177°; N3-S9-C12-N13 -21°; N15-C16-C17-F18 61° | 0.000
2: C2-N3-C4-C5 -137°; C5-C6-O7-C8 81°; C2-N3-S9-O10 44°; N3-S9-C12-N13 155°; N15-C16-C17-F18 -123° | 0.033
3: C2-N3-C4-C5 23°; C5-C6-O7-C8 -154°; C2-N3-S9-O10 21°; N3-S9-C12-N13 -138°; N15-C16-C17-F18 73° | 0.036
4: C2-N3-C4-C5 -137°; C5-C6-O7-C8 81°; C2-N3-S9-O10 180°; N3-S9-C12-N13 -28°; N15-C16-C17-F18 58° | 0.039
5: C2-N3-C4-C5 -118°; C5-C6-O7-C8 -153°; C2-N3-S9-O10 -171°; N3-S9-C12-N13 -168°; N15-C16-C17-F18 45° | 0.053

### O=C/C=C/C=C\OC(F)(F)F

1: O1-C2-C3-C4 -180°; C3-C4-C5-C6 -180°; C5-C6-O7-C8 -180°; C6-O7-C8-F9 61° | 0.000
2: O1-C2-C3-C4 0°; C3-C4-C5-C6 -180°; C5-C6-O7-C8 -180°; C6-O7-C8-F9 -180° | 0.088
3: O1-C2-C3-C4 -180°; C3-C4-C5-C6 0°; C5-C6-O7-C8 -179°; C6-O7-C8-F9 -180° | 0.106
4: O1-C2-C3-C4 -180°; C3-C4-C5-C6 180°; C5-C6-O7-C8 0°; C6-O7-C8-F9 -180° | 0.232

### O=C/C=C\C=C/OC(F)(F)F

1: O1-C2-C3-C4 0°; C3-C4-C5-C6 -180°; C5-C6-O7-C8 180°; C6-O7-C8-F9 -60° | 0.000
2: O1-C2-C3-C4 175°; C3-C4-C5-C6 -50°; C5-C6-O7-C8 -166°; C6-O7-C8-F9 179° | 0.149
3: O1-C2-C3-C4 0°; C3-C4-C5-C6 -180°; C5-C6-O7-C8 0°; C6-O7-C8-F9 180° | 0.253
4: O1-C2-C3-C4 -5°; C3-C4-C5-C6 -47°; C5-C6-O7-C8 171°; C6-O7-C8-F9 61° | 0.259

### O=C/C=C\C=C\OC(F)(F)F

1: O1-C2-C3-C4 -1°; C3-C4-C5-C6 180°; C5-C6-O7-C8 -180°; C6-O7-C8-F9 -60° | 0.000
2: O1-C2-C3-C4 0°; C3-C4-C5-C6 180°; C5-C6-O7-C8 0°; C6-O7-C8-F9 61° | 0.046
3: O1-C2-C3-C4 171°; C3-C4-C5-C6 -42°; C5-C6-O7-C8 172°; C6-O7-C8-F9 -60° | 0.133
4: O1-C2-C3-C4 -1°; C3-C4-C5-C6 0°; C5-C6-O7-C8 178°; C6-O7-C8-F9 -180° | 0.134
5: O1-C2-C3-C4 171°; C3-C4-C5-C6 -45°; C5-C6-O7-C8 -7°; C6-O7-C8-F9 -57° | 0.188